Calculated electron affinities of radicals (isolated molecules, 298.15 K, ±2 kJ/mol)

radical	anion	electron affinity (kJ/mol)
COC(=O)C1CC(=O)N([NH])C1	COC(=O)C1CC(=O)N([NH-])C1	106.6
COC(=O)C1CC(=O)N([O])C1	COC(=O)C1CC(=O)N([O-])C1	171.3
COC(=O)[C]1CC(=O)N(Cc2ccccc2)C1	COC(=O)[C-]1CC(=O)N(Cc2ccccc2)C1	184.0
COC(=O)C1[CH]C(=O)N(Cc2ccccc2)C1	COC(=O)C1[CH-]C(=O)N(Cc2ccccc2)C1	184.1
COC(=O)C1[CH]C(=O)N(N)C1	COC(=O)C1[CH-]C(=O)N(N)C1	185.2
COC(=O)[C]1CC(=O)N(N)C1	COC(=O)[C-]1CC(=O)N(N)C1	186.7
COC(=O)[C]1CC(=O)N(OC)C1	COC(=O)[C-]1CC(=O)N(OC)C1	193.5
COC(=O)[C]1CC(=O)N(CO)C1	COC(=O)[C-]1CC(=O)N(CO)C1	194.2
COC(=O)C1[CH]C(=O)N(OC)C1	COC(=O)C1[CH-]C(=O)N(OC)C1	202.6
COC(=O)C1[CH]C(=O)N(CO)C1	COC(=O)C1[CH-]C(=O)N(CO)C1	204.1
COC(=O)[C]1CC(=O)N(O)C1	COC(=O)[C-]1CC(=O)N(O)C1	204.4
COC(=O)[C]1CC(=O)N(OC(C)=O)C1	COC(=O)[C-]1CC(=O)N(OC(C)=O)C1	208.1
COC(=O)C1[CH]C(=O)N(O)C1	COC(=O)C1[CH-]C(=O)N(O)C1	215.5
[CH2]C(=O)ON1CC(C(=O)OC)CC1=O	[CH2-]C(=O)ON1CC(C(=O)OC)CC1=O	229.9
COC(=O)C1[CH]C(=O)N(OC(C)=O)C1	COC(=O)C1[CH-]C(=O)N(OC(C)=O)C1	241.3
COC(=O)C1CC(=O)N(C[O])C1	COC(=O)C1CC(=O)N(C[O-])C1	251.4